**Heats of reaction (calculated, gas phase, 298.15 K, ±0.03 eV)**

reaction	ΔH (eV)
C#CC1C(NO)CCC1C(=O)O + CN ⇌ C#CC1C(NO)CCC1C(=O)NC + O	-0.312
C#CC1C(NO)CCC1C(=O)O + C ⇌ C#C + CC1C(NO)CCC1C(=O)O	0.326
FC(F)(F)c1cnccc1Br + Cl ⇌ FC(F)(F)c1cnccc1Cl + Br	0.032
FC(F)(F)c1cnccc1Br + ClCl ⇌ FC(F)(F)c1cnc(Cl)cc1Br + Cl	-1.286
COC(=O)C1CCC=C1B(O)O + Cl ⇌ COC(=O)C1CCC(Cl)C1B(O)O	-0.390
COC(=O)C1CCC=C1B(O)O + O ⇌ CO + O=C(O)C1CCC=C1B(O)O	0.268
C=CC1OC1C(F)F + BrBr ⇌ FC(F)C1OC1C(Br)CBr	-1.193
C=CC1OC1C(F)F + ClCl ⇌ C=CC1(Cl)OC1C(F)F + Cl	-1.288